**Calculated bond dissociation enthalpies (isolated molecules, 298.15 K, some bonds left out, ±0.02 eV)**

O=C(CCF)SCO:

| bond | radicals formed | bond dissociation enthalpy (eV) |
| --- | --- | --- |
| C-F | [CH2]CC(=O)SCO + fluorine atom ([F]) | 4.864 |
| O-H | [O]CSC(=O)CCF + hydrogen atom ([H]) | 4.688 |
| C-H | O=C(C[CH]F)SCO + hydrogen atom ([H]) | 4.352 |
| C-H | O=C([CH]CF)SCO + hydrogen atom ([H]) | 4.079 |
| C-H | O=C(CCF)S[CH]O + hydrogen atom ([H]) | 4.013 |
| C-O | [CH2]SC(=O)CCF + hydroxyl radical ([OH]) | 3.912 |
| C-C | [CH2]C(=O)SCO + [CH2]F | 3.727 |
| C-C | O=[C]SCO + [CH2]CF | 3.673 |
| C-S | O=[C]CCF + OC[S] | 3.343 |
| C-S | O=C([S])CCF + [CH2]O | 3.330 |

CC(=O)CC(C)(C)C=O:

| bond | radicals formed | bond dissociation enthalpy (eV) |
| --- | --- | --- |
| C-H | [CH2]C(C)(C=O)CC(C)=O + hydrogen atom ([H]) | 4.430 |
| C-H | [CH2]C(=O)CC(C)(C)C=O + hydrogen atom ([H]) | 4.182 |
| C-H | CC(=O)[CH]C(C)(C)C=O + hydrogen atom ([H]) | 4.043 |
| C-H | CC(=O)CC(C)(C)[C]=O + hydrogen atom ([H]) | 3.890 |
| C-C | methyl radical ([CH3]) + CC(C)(C=O)C[C]=O | 3.687 |
| C-C | acetyl radical (C[C]=O) + [CH2]C(C)(C)C=O | 3.621 |
| C-C | C[C](C)CC(C)=O + formyl radical ([CH]=O) | 3.507 |
| C-C | C[C](C=O)CC(C)=O + methyl radical ([CH3]) | 3.297 |
| C-C | [CH2]C(C)=O + C[C](C)C=O | 3.055 |

SCc1cccs1:

| bond | radicals formed | bond dissociation enthalpy (eV) |
| --- | --- | --- |
| C-H | SCc1cc[c]s1 + hydrogen atom ([H]) | 5.098 |
| C-H | SCc1[c]ccs1 + hydrogen atom ([H]) | 5.008 |
| C-H | SCc1c[c]cs1 + hydrogen atom ([H]) | 5.006 |
| C-C | [CH2]S + [c]1cccs1 | 4.377 |
| S-H | [S]Cc1cccs1 + hydrogen atom ([H]) | 3.815 |
| C-H | S[CH]c1cccs1 + hydrogen atom ([H]) | 3.560 |
| C-S | sulfanyl radical ([SH]) + [CH2]c1cccs1 | 2.568 |

NNC1CCCCC1N:

| bond | radicals formed | bond dissociation enthalpy (eV) |
| --- | --- | --- |
| N-H | [NH]C1CCCCC1NN + hydrogen atom ([H]) | 4.345 |
| C-H | NNC1[CH]CCCC1N + hydrogen atom ([H]) | 4.322 |
| C-H | NNC1CCC[CH]C1N + hydrogen atom ([H]) | 4.302 |
| C-H | NNC1C[CH]CCC1N + hydrogen atom ([H]) | 4.298 |
| C-H | NNC1CC[CH]CC1N + hydrogen atom ([H]) | 4.296 |
| C-H | NNC1CCCC[C]1N + hydrogen atom ([H]) | 3.964 |
| C-H | NN[C]1CCCCC1N + hydrogen atom ([H]) | 3.953 |
| C-N | NNC1[CH]CCCC1 + amino radical ([NH2]) | 3.822 |
| N-H | [NH]NC1CCCCC1N + hydrogen atom ([H]) | 3.529 |
| N-H | N[N]C1CCCCC1N + hydrogen atom ([H]) | 3.431 |
| C-N | [NH]N + NC1[CH]CCCC1 | 3.003 |
| N-N | amino radical ([NH2]) + [NH]C1CCCCC1N | 2.786 |

CNNc1nnon1:

| bond | radicals formed | bond dissociation enthalpy (eV) |
| --- | --- | --- |
| C-H | [CH2]NNc1nnon1 + hydrogen atom ([H]) | 4.070 |
| C-N | CN[NH] + [c]1nnon1 | 4.035 |
| N-H | C[N]Nc1nnon1 + hydrogen atom ([H]) | 3.481 |
| N-H | CN[N]c1nnon1 + hydrogen atom ([H]) | 3.133 |
| C-N | methyl radical ([CH3]) + [NH]Nc1nnon1 | 2.812 |

CP(C)CCC=O:

| bond | radicals formed | bond dissociation enthalpy (eV) |
| --- | --- | --- |
| C-H | [CH2]P(C)CCC=O + hydrogen atom ([H]) | 4.230 |
| C-H | CP(C)[CH]CC=O + hydrogen atom ([H]) | 4.149 |
| C-H | CP(C)CC[C]=O + hydrogen atom ([H]) | 3.872 |
| C-H | CP(C)C[CH]C=O + hydrogen atom ([H]) | 3.819 |
| C-C | [CH2]CP(C)C + formyl radical ([CH]=O) | 3.569 |
| C-C | [CH2]P(C)C + [CH2]C=O | 3.364 |
| C-P | methyl radical ([CH3]) + C[P]CCC=O | 3.220 |
| C-P | C[P]C + [CH2]CC=O | 3.148 |